Electron affinities of radicals (computed, isolated molecules, 298.15 K, ±0.5 kcal/mol)

{"radical": "COC(=O)[CH]C(O)CSC", "anion": "COC(=O)[CH-]C(O)CSC", "electron_affinity_kcal_per_mol": 47.4}
{"radical": "COC(=O)[CH]C(O)Cc1ccccc1", "anion": "COC(=O)[CH-]C(O)Cc1ccccc1", "electron_affinity_kcal_per_mol": 47.9}
{"radical": "COC(=O)CC([O])Cc1ccccc1", "anion": "COC(=O)CC([O-])Cc1ccccc1", "electron_affinity_kcal_per_mol": 56.8}
{"radical": "COC(=O)CC(O)[CH]S(C)(=O)=O", "anion": "COC(=O)CC(O)[CH-]S(C)(=O)=O", "electron_affinity_kcal_per_mol": 58.0}
{"radical": "COC(=O)[CH]C(O)CS(C)(=O)=O", "anion": "COC(=O)[CH-]C(O)CS(C)(=O)=O", "electron_affinity_kcal_per_mol": 58.5}
{"radical": "COC(=O)CC([O])CSC", "anion": "COC(=O)CC([O-])CSC", "electron_affinity_kcal_per_mol": 58.8}
{"radical": "[CH2]S(=O)(=O)CC(O)CC(=O)OC", "anion": "[CH2-]S(=O)(=O)CC(O)CC(=O)OC", "electron_affinity_kcal_per_mol": 59.2}
{"radical": "COCC([O])CBr", "anion": "COCC([O-])CBr", "electron_affinity_kcal_per_mol": 61.3}
{"radical": "COC(=O)CC([O])CS(C)(=O)=O", "anion": "COC(=O)CC([O-])CS(C)(=O)=O", "electron_affinity_kcal_per_mol": 71.1}